Bonds broken and formed (calculated, isolated molecules, 298.15 K, bond dissociation enthalpies in kJ/mol, from a machine-learned potential, ±3 kJ/mol)

NCc1nc2ccc(C(F)(F)F)cc2[nH]1 + chlorine, ClCl → NC(Cl)c1nc2ccc(C(F)(F)F)cc2[nH]1 + hydrogen chloride, Cl; broken C-H in NCc1nc2ccc(C(F)(F)F)cc2[nH]1 337, Cl-Cl in chlorine, ClCl 242; formed C-Cl in NC(Cl)c1nc2ccc(C(F)(F)F)cc2[nH]1 277, H-Cl in hydrogen chloride, Cl 431; ΔH 579 - 708 = -129 kJ/mol